## Vibrations, computed (isolated molecules, harmonic)

### C#Cc1ccc([C@@H](C)[C@@H]2C[C@@H](SC)CCN2)nc1/C=N/O, C16H21N3OS

Frequencies (harmonic, cm-1): 14, 31, 45, 49, 68, 83, 88, 114, 121, 142, 148, 172, 189, 201, 221, 233, 259, 276, 286, 305, 343, 349, 371, 400, 419, 434, 439, 474, 487, 516, 520, 572, 586, 626, 642, 662, 672, 687, 712, 730, 748, 801, 808, 816, 855, 869, 884, 936, 947, 954, 959, 973, 975, 985, 990, 992, 1026, 1041, 1050, 1098, 1110, 1116, 1138, 1141, 1158, 1190, 1210, 1213, 1237, 1247, 1267, 1276, 1295, 1305, 1310, 1331, 1350, 1357, 1367, 1379, 1386, 1394, 1405, 1409, 1420, 1468, 1470, 1478, 1486, 1489, 1491, 1495, 1497, 1504, 1516, 1591, 1626, 1675, 2164, 3010, 3016, 3019, 3027, 3028, 3039, 3039, 3043, 3061, 3079, 3086, 3112, 3124, 3142, 3142, 3154, 3191, 3208, 3459, 3485, 3839
Zero-point energy: 218.2 kcal/mol
Entropy at 298.15 K (vibrations below 60 cm^-1 counted as 60): 637.1 J/(mol K)
Rotational constants (GHz): 0.442, 0.162, 0.144

### C#Cc1ccc([C@@H](C)[C@@H]2C[C@@H](SC)CCN2)nc1/C=N\O, C16H21N3OS

Frequencies (harmonic, cm-1): 1, 23, 31, 43, 71, 79, 120, 127, 129, 138, 171, 179, 192, 227, 240, 257, 264, 275, 279, 346, 354, 357, 387, 416, 443, 479, 492, 505, 525, 540, 560, 592, 628, 636, 671, 692, 718, 719, 734, 746, 795, 811, 844, 848, 852, 862, 867, 892, 919, 930, 948, 958, 972, 981, 993, 998, 1017, 1032, 1086, 1093, 1107, 1123, 1127, 1139, 1166, 1188, 1201, 1224, 1247, 1250, 1258, 1279, 1303, 1309, 1324, 1350, 1358, 1371, 1373, 1378, 1387, 1402, 1408, 1417, 1436, 1469, 1476, 1478, 1486, 1491, 1496, 1500, 1507, 1515, 1571, 1601, 1623, 1651, 2166, 3018, 3020, 3029, 3038, 3045, 3048, 3049, 3052, 3078, 3096, 3098, 3118, 3123, 3133, 3143, 3195, 3203, 3210, 3286, 3458, 3485
Zero-point energy: 219.0 kcal/mol
Entropy at 298.15 K (vibrations below 60 cm^-1 counted as 60): 622.5 J/(mol K)
Rotational constants (GHz): 0.426, 0.183, 0.172